Proton affinities, computed (gas phase, 298.15 K, from a machine-learned potential, ±0.02 eV)

COC(CO)(CS)OC

| ion formed | atom | proton affinity (eV) |
| --- | --- | --- |
| COC(CO)(CS)[OH+]C | O | 8.734 |
| COC(C[OH2+])(CS)OC | O | 8.716 |
| COC(CO)(C[SH2+])OC | S | 8.639 |

COC(CO)(Cc1ccc([N+](=O)[O-])cc1)OC

| ion formed | atom | proton affinity (eV) |
| --- | --- | --- |
| COC(CO)(Cc1ccc([N+](=O)[O-])cc1)[OH+]C | O | 8.612 |
| COC(C[OH2+])(Cc1ccc([N+](=O)[O-])cc1)OC | O | 8.472 |

COC(CO)(OC)P(C)C

| ion formed | atom | proton affinity (eV) |
| --- | --- | --- |
| COC(CO)(OC)[PH+](C)C | P | 10.080 |
| COC(CO)([OH+]C)P(C)C | O | 8.904 |
| COC(C[OH2+])(OC)P(C)C | O | 8.665 |

COC(CO)(OC)c1ccc(F)cc1

| ion formed | atom | proton affinity (eV) |
| --- | --- | --- |
| COC(CO)([OH+]C)c1ccc(F)cc1 | O | 8.848 |
| COC(C[OH2+])(OC)c1ccc(F)cc1 | O | 8.511 |